**Calculated binding of pairs of molecules (isolated molecules, best geometry found, against the relaxed molecules far apart, from a machine-learned potential, ±0.1 kcal/mol)**

pair: binding energy (kcal/mol), closest contact
NC=O with [H][H]: 1.0, H···H 2.46 Å
S=C=S with O=CC=O: 2.5, C···C 3.34 Å
C=C=CCO with CBr: 4.2, H···Br 2.59 Å
C[C@@H](Cl)N=O with Oc1ccccc1: 4.9, O···H 2.01 Å
O=CC(=O)O with CBr: 4.9, O···H 2.43 Å
C[C@@H](O)/C=C/S with c1ccsc1: 5.4, H···C 2.40 Å
NC=O with c1ccc2ccccc2c1: 5.5, H···C 2.61 Å
N[C@@H]1CC[C@@H]1Cl with CC(N)=O: 5.7, H···O 2.14 Å
CCC(Br)CC with O=c1cccc[nH]1: 7.3, H···O 2.32 Å
[SiH3]OCS with CNC(C)=O: 7.5, H···O 2.30 Å
CC(=S)C(=O)O with Nc1ccccc1: 9.1, H···N 1.78 Å
[SH-] with ClC(Cl)Cl: 17.5, S···H 2.20 Å

8
NC=O and [H][H], binding energy 1.0 kcal/mol
N -0.242 0.947 0.226
C 0.575 0.602 -0.797
O 0.705 -0.524 -1.223
H -0.763 0.231 0.699
H -0.284 1.891 0.556
H 1.118 1.462 -1.216
H -0.382 -2.194 0.566
H -0.726 -2.415 1.188

9
S=C=S and O=CC=O, binding energy 2.5 kcal/mol
S 2.491 0.416 0.881
C 1.705 1.355 -0.073
S 0.894 2.273 -1.028
O -1.827 0.517 0.809
C -1.049 -0.398 0.713
C -0.646 -0.948 -0.640
O 0.118 -1.875 -0.735
H -0.585 -0.897 1.579
H -1.101 -0.443 -1.507

16
C=C=CCO and CBr, binding energy 4.2 kcal/mol
C 1.057 0.961 -1.807
C 1.079 0.865 -0.503
C 1.080 0.790 0.803
C -0.033 1.327 1.662
O -0.567 0.332 2.516
H 1.478 1.821 -2.309
H 0.620 0.183 -2.418
H 1.911 0.320 1.316
H -0.805 1.770 1.029
H 0.355 2.102 2.321
H -1.047 -0.293 1.964
C -0.878 -2.114 -1.013
Br -2.347 -1.333 -0.020
H 0.038 -1.677 -0.634
H -1.033 -1.871 -2.057
H -0.908 -3.183 -0.850